Distorted molecules, calculated positions (Å), displacements from the relaxed shape (Å), forces (eV/Å, ±0.009) and work on the way back, half of force times distance (eV). Atoms in the order of the SMILES, hydrogens last

# CS(=O)(=O)CO/C=C\O

atom x y z dx dy dz Fx Fy Fz work
C1 1.148 -0.147 -2.159 0.000 0.000 0.000 0.005 0.039 0.027 0.000
S2 -0.466 0.126 -1.509 0.000 0.000 0.000 -0.012 -0.294 -0.082 0.000
O3 -1.446 -0.301 -2.460 0.000 0.000 0.000 -0.001 0.046 -0.006 0.000
O4 -0.506 1.467 -0.987 0.000 0.000 0.000 0.010 0.147 0.143 0.000
C5 -0.545 -0.992 -0.112 0.000 0.000 0.000 0.255 -0.139 0.040 0.000
O6 0.476 -0.653 0.785 0.000 0.000 0.000 0.669 -1.720 -2.069 0.000
C7 0.074 -0.395 2.092 0.000 0.000 0.000 1.911 -7.271 -2.943 0.000
C8 -0.163 0.788 2.191 0.073 -0.048 -0.313 -3.660 5.881 13.507 2.389
O9 -0.288 1.958 1.774 0.000 0.000 0.000 0.360 2.242 -4.315 0.000
H10 1.872 0.045 -1.371 0.000 0.000 0.000 -0.008 -0.015 -0.009 0.000
H11 1.214 -1.165 -2.529 0.000 0.000 0.000 -0.009 -0.016 0.000 0.000
H12 1.264 0.564 -2.973 0.000 0.000 0.000 0.007 0.012 -0.011 0.000
H13 -0.427 -2.008 -0.495 0.000 0.000 0.000 -0.055 -0.001 -0.055 0.000
H14 -1.544 -0.857 0.303 0.000 0.000 0.000 -0.036 0.014 0.014 0.000
H15 0.092 -1.235 2.768 0.000 0.000 0.000 -0.125 0.428 0.203 0.000
H16 -0.475 0.994 3.546 0.000 0.000 0.000 0.820 -1.025 -3.249 0.000
H17 -0.206 1.762 0.825 0.000 0.000 0.000 -0.132 1.670 -1.194 0.000

Sum of the work: 2.389 eV. Energy above the relaxed shape: 2.872 eV

# C=C[C@@H](CC#N)N/C=C\c1ccc([N+](=O)[O-])cc1

atom x y z dx dy dz Fx Fy Fz work
C1 1.490 -4.479 -1.023 0.035 0.005 0.010 -2.235 -0.454 -1.464 0.048
C2 1.380 -3.559 -0.092 0.013 -0.014 0.002 0.119 0.921 0.874 0.005
C3 0.140 -2.735 0.130 0.001 -0.018 -0.006 0.598 0.210 0.403 0.003
C4 -0.460 -3.091 1.507 -0.014 -0.024 -0.004 0.878 0.605 0.515 0.014
C5 -1.627 -2.252 1.816 -0.016 -0.012 -0.006 3.745 -3.013 -0.845 0.009
N6 -2.488 -1.558 2.005 0.024 -0.015 -0.018 -3.503 2.801 0.779 0.070
N7 0.462 -1.300 0.121 -0.005 -0.005 -0.009 1.151 -1.562 -0.386 -0.003
C8 1.043 -0.779 -1.020 0.003 -0.003 0.001 -0.535 0.360 0.326 0.001
C9 1.017 0.499 -1.446 0.003 -0.002 0.002 -0.284 -0.315 0.377 0.000
C10 0.347 1.612 -0.808 -0.010 -0.028 0.006 -0.355 1.884 -0.616 0.026
C11 0.166 1.735 0.561 0.017 -0.001 -0.010 0.214 -0.885 1.189 0.004
C12 -0.478 2.866 1.092 0.001 0.026 -0.036 0.252 -1.244 1.298 0.039
C13 -0.906 3.859 0.270 -0.008 -0.002 -0.022 -0.567 0.747 0.479 0.004
N14 -1.588 5.013 0.872 -0.027 -0.017 -0.002 0.399 1.091 -1.749 0.013
O15 -1.911 5.944 0.105 0.013 0.029 -0.006 0.138 -1.047 0.754 0.017
O16 -1.716 5.033 2.067 -0.005 -0.020 -0.020 -0.374 0.024 1.033 0.010
C17 -0.706 3.829 -1.088 -0.012 0.012 -0.008 -0.172 0.590 -0.983 -0.009
C18 -0.088 2.749 -1.621 -0.023 0.039 -0.002 1.187 -2.867 0.182 0.070
H19 2.344 -5.086 -1.147 -0.004 -0.007 0.003 0.797 -0.456 -0.129 0.000
H20 0.601 -4.674 -1.706 -0.031 0.005 0.003 1.334 0.185 0.872 0.019
H21 2.215 -3.328 0.573 0.015 0.016 0.002 -0.182 -0.088 -0.094 0.002
H22 -0.581 -2.974 -0.633 0.025 -0.010 -0.004 -0.429 -0.169 -0.432 0.004
H23 -0.734 -4.143 1.518 0.001 -0.027 -0.011 -0.016 0.003 0.092 0.001
H24 0.336 -2.896 2.286 0.026 0.010 0.005 -0.911 -0.309 -0.719 0.015
H25 -0.275 -0.792 0.500 0.010 -0.067 0.006 -1.307 1.313 0.626 0.049
H26 1.534 -1.512 -1.610 -0.044 -0.005 0.001 0.486 -0.438 -0.414 0.010
H27 1.504 0.688 -2.372 -0.002 -0.008 0.018 0.279 0.155 -0.596 0.006
H28 0.555 0.927 1.261 0.028 -0.039 0.032 -0.604 1.293 -0.956 0.049
H29 -0.669 2.926 2.171 -0.031 0.005 -0.021 0.165 0.078 -0.608 -0.004
H30 -1.027 4.636 -1.729 -0.002 -0.003 -0.034 -0.078 0.091 0.184 0.003
H31 0.106 2.607 -2.679 0.003 -0.054 0.008 -0.190 0.494 0.008 0.014

Sum of the work: 0.488 eV. Energy above the relaxed shape: 0.498 eV

# O=C(CBr)CC1CC1

atom x y z dx dy dz Fx Fy Fz work
O1 2.103 -2.199 -0.890 0.165 -0.216 -0.102 -4.270 4.302 5.882 1.117
C2 1.293 -1.222 0.151 -0.024 -0.047 0.286 5.220 -0.217 -10.180 1.513
C3 1.001 -1.453 1.511 0.116 0.084 0.239 -3.211 -3.781 -1.103 0.477
Br4 1.768 -0.230 2.658 0.124 0.070 0.092 0.440 0.512 1.042 -0.093
C5 1.078 0.344 -0.669 0.184 0.180 0.024 -3.916 -6.141 1.075 0.900
C6 -0.474 0.313 -0.792 0.133 0.060 0.041 -2.533 -3.331 -4.437 0.359
C7 -1.419 1.511 -0.892 -0.169 -0.097 -0.015 20.902 4.093 8.788 2.031
C8 -1.449 0.737 0.156 -0.011 0.008 -0.172 -2.151 -3.707 11.829 1.020
H9 -0.156 -1.476 1.458 0.036 -0.009 0.071 1.427 0.666 0.828 -0.052
H10 1.186 -2.563 1.534 -0.066 -0.037 0.013 0.587 0.957 1.340 0.028
H11 1.403 0.847 0.161 0.167 -0.111 0.187 1.053 2.585 1.113 -0.049
H12 1.522 0.232 -1.632 0.136 -0.050 0.025 0.822 0.389 -0.049 -0.046
H13 -1.146 -0.533 -1.327 -0.094 -0.028 0.137 3.091 1.154 0.259 0.144
H14 -0.546 2.534 -0.692 0.054 0.069 0.082 -3.079 -2.516 -0.857 0.205
H15 -2.017 1.705 -1.410 0.073 -0.045 0.128 -15.444 4.464 -13.938 1.556
H16 -2.500 0.325 0.508 -0.092 0.044 0.030 2.423 -0.251 -1.050 0.133
H17 -0.849 0.938 1.094 0.067 -0.066 -0.139 -1.359 0.820 -0.543 0.035

Sum of the work: 9.279 eV. Energy above the relaxed shape: 10.237 eV